# Isomers of C18H31N3S2, calculated (gas phase, 298.15 K, machine-learned potential, ±1.4 kJ/mol)

isomer: enthalpy above the lowest of these (kJ/mol)
- C=C[C@@]1(NC[C@@]23CCCC[C@H]2CNCN3)C[C@H]2SCCC[C@@H]2S1: 0
- C=C[C@@]1(NC[C@@]23CCCC[C@@H]2CNCN3)C[C@H]2SCCC[C@@H]2S1: 15
- C=C[C@@]1(NC[C@@]23CCCC[C@H]2CNCN3)C[C@@H]2SCCC[C@@H]2S1: 30
- C=C[C@@]1(NC[C@@]23CCCC[C@@H]2CNCN3)C[C@H]2SCCC[C@H]2S1: 37